Computed positions (Å) and forces (meV/Å, ±9), a distorted molecule. Atoms in the order of the SMILES, hydrogens last

## C=C[C@H](OC/C=C\CN)C(F)F

Energy above the relaxed shape: 416 meV

atom  x (Å)   y (Å)   z (Å)   Fx (meV/Å)  Fy (meV/Å)  Fz (meV/Å)
C1    -1.752  2.620   -0.848  4301        1615        -811
C2    -0.471  2.291   -0.470  -2865       667         -951
C3    -0.208  1.142   0.411   2199        -626        -165
O4    -1.368  0.524   0.798   -1171       -1439       559
C5    -1.281  -0.952  0.885   -1          1763        -676
C6    -1.200  -1.521  -0.480  513         105         882
C7    -0.109  -2.024  -1.031  1085        -627        820
C8    1.251   -2.185  -0.387  -378        536         319
N9    2.163   -1.225  -1.026  585         268         1444
C10   0.551   1.637   1.659   18          -1312       -992
F11   1.659   2.315   1.280   95          -92         248
F12   0.949   0.532   2.386   -2          666         -108
H13   -1.885  3.484   -1.516  -113        -556        413
H14   -2.538  2.047   -0.556  -2151       -1352       800
H15   0.365   2.852   -0.829  345         254         -30
H16   0.480   0.416   -0.127  -460        795         531
H17   -2.168  -1.234  1.396   -847        -200        293
H18   -0.459  -1.196  1.504   886         -294        533
H19   -2.078  -1.464  -1.047  -1149       82          -782
H20   -0.155  -2.422  -2.010  -169        -168        -1024
H21   1.608   -3.207  -0.498  -162        -279        -9
H22   1.196   -1.975  0.707   194         -12         -879
H23   2.269   -1.384  -2.004  7           -288        -589
H24   3.088   -1.306  -0.588  -498        117         -423
H25   -0.068  2.259   2.268   -262        375         594

Bond to hydrogen, length, relaxed length, force on H away from its neighbour:
C1–H13 1.100 1.080 -674
C1–H14 1.016 1.079 2658
C2–H15 1.069 1.082 413
C3–H16 1.136 1.096 -1038
C5–H17 1.062 1.088 902
C5–H18 1.058 1.088 1068
C6–H19 1.047 1.084 1392
C7–H20 1.058 1.085 1018
C8–H21 1.088 1.096 210
C8–H22 1.115 1.088 -874
N9–H23 0.996 1.012 625
N9–H24 1.027 1.012 -638
C10–H25 1.068 1.089 709